## Enthalpies of isomers of C13H16N6OS (computed, isolated molecules, 298.15 K, machine-learned potential, ±0.3 kcal/mol)

isomer	enthalpy above the lowest of these (kcal/mol)
NC(=O)N1CC[C@H](/C=C/c2cc(N)nc3ncsc23)NC1	0.0
NC(=O)N1CC[C@H](/C=C\c2cc(N)nc3ncsc23)NC1	3.8